Bond dissociation enthalpies, calculated (isolated molecules, 298.15 K, ±2 kJ/mol)

c1nnc(OC2CC3OCCCCC3CN2)s1:

| bond | radicals formed | bond dissociation enthalpy (kJ/mol) |
| --- | --- | --- |
| C-O | [c]1nncs1 + [O]C1CC2OCCCCC2CN1 | 445 |
| C-O | [O]c1nncs1 + [CH]1CC2OCCCCC2CN1 | 270 |
| C-H | [c]1nnc(OC2CC3OCCCCC3CN2)s1 + [H] | 467 |
| C-H | c1nnc(O[C]2CC3OCCCCC3CN2)s1 + [H] | 391 |
| C-H | [CH]1C(Oc2nncs2)NCC2CCCCOC12 + [H] | 420 |
| C-H | c1nnc(OC2C[C]3OCCCCC3CN2)s1 + [H] | 393 |
| C-H | [CH]1CCCC2CNC(Oc3nncs3)CC2O1 + [H] | 394 |
| C-H | [CH]1CCC2CNC(Oc3nncs3)CC2OC1 + [H] | 404 |
| C-H | [CH]1CCOC2CC(Oc3nncs3)NCC2C1 + [H] | 407 |
| C-H | [CH]1CCCOC2CC(Oc3nncs3)NCC12 + [H] | 404 |
| C-H | c1nnc(OC2CC3OCCCC[C]3CN2)s1 + [H] | 407 |
| C-H | [CH]1NC(Oc2nncs2)CC2OCCCCC12 + [H] | 387 |
| N-H | c1nnc(OC2CC3OCCCCC3C[N]2)s1 + [H] | 404 |

c1nnc2[nH]nnc2n1:

| bond | radicals formed | bond dissociation enthalpy (kJ/mol) |
| --- | --- | --- |
| C-H | [c]1nnc2[nH]nnc2n1 + [H] | 468 |
| N-H | c1nnc2c(n1)N=N[N]2 + [H] | 442 |